**Calculated conformers (isolated molecules, atoms numbered as in the SMILES, hydrogens last, ±0.4 kJ/mol)**

**CC(=O)CCN(C)C=O**

| conformer | shape | energy above the lowest (kJ/mol) |
| --- | --- | --- |
| 1 | C1-C2-C4-C5 -169°; C2-C4-C5-N6 68°; C4-C5-N6-C7 -114°; C5-N6-C8-O9 -3° | 0.0 |
| 2 | C1-C2-C4-C5 -82°; C2-C4-C5-N6 -52°; C4-C5-N6-C7 -68°; C5-N6-C8-O9 3° | 3.7 |
| 3 | C1-C2-C4-C5 170°; C2-C4-C5-N6 178°; C4-C5-N6-C7 -96°; C5-N6-C8-O9 0° | 7.0 |
| 4 | C1-C2-C4-C5 159°; C2-C4-C5-N6 -71°; C4-C5-N6-C7 -73°; C5-N6-C8-O9 -179° | 7.3 |

**C#C[C@H]1CC(=O)N(C)C1**

| conformer | shape | energy above the lowest (kJ/mol) |
| --- | --- | --- |
| 1 | differs in other angles | 0.0 |
| 2 | differs in other angles | 2.9 |

**O=C(OCC(F)F)c1ccccc1**

| conformer | shape | energy above the lowest (kJ/mol) |
| --- | --- | --- |
| 1 | O1-C2-O3-C4 2°; C2-O3-C4-C5 -79°; O3-C4-C5-F6 -179°; O1-C2-C8-C9 178° | 0.0 |
| 2 | O1-C2-O3-C4 1°; C2-O3-C4-C5 -178°; O3-C4-C5-F6 175°; O1-C2-C8-C9 2° | 2.0 |
| 3 | O1-C2-O3-C4 -4°; C2-O3-C4-C5 -106°; O3-C4-C5-F6 57°; O1-C2-C8-C9 178° | 6.9 |